Bond dissociation enthalpy by substituent (calculated, isolated molecules, 298.15 K, ±2 kJ/mol):

substituent: molecule, product, bond dissociation enthalpy (kJ/mol)
- bromo: FC(F)(F)C(Cl)CCBr, FC(F)(F)C(Cl)[CH]CBr + [H], 412.7
- H: CCC(Cl)C(F)(F)F, C[CH]C(Cl)C(F)(F)F + [H], 412.8
- 4-methylphenyl: Cc1ccc(CCC(Cl)C(F)(F)F)cc1, Cc1ccc(C[CH]C(Cl)C(F)(F)F)cc1 + [H], 415.4
- acetoxy: CC(=O)OCCC(Cl)C(F)(F)F, CC(=O)OC[CH]C(Cl)C(F)(F)F + [H], 418.7
- acetyl: CC(=O)CCC(Cl)C(F)(F)F, CC(=O)C[CH]C(Cl)C(F)(F)F + [H], 420.2
- phenoxy: FC(F)(F)C(Cl)CCOc1ccccc1, FC(F)(F)C(Cl)[CH]COc1ccccc1 + [H], 420.7